## Calculated bond lengths and angles (isolated molecules, atoms numbered as in the SMILES, hydrogens last)

### NN[C@@H]1C[C@@H]2CC[C@H](Oc3ccccn3)CN[C@@H]21

bond: length (Å)
N1-N2: 1.431
N2-C3: 1.454
C3-C4: 1.539
C4-C5: 1.549
C5-C6: 1.516
C6-C7: 1.529
C7-C8: 1.522
C8-O9: 1.445
O9-C10: 1.346
C10:C11: 1.403
C11:C12: 1.377
C12:C13: 1.398
C13:C14: 1.380
C14:N15: 1.344
C8-C16: 1.524
C16-N17: 1.457
N17-C18: 1.444
C18-C3: 1.548
C18-C5: 1.562
N15:C10: 1.320

angle: value (degrees)
N1-N2-C3: 109.2
N2-C3-C4: 111.9
N2-C3-C18: 111.1
C4-C3-C18: 89.5
C3-C4-C5: 90.4
C4-C5-C6: 115.8
C4-C5-C18: 88.6
C6-C5-C18: 115.1
C5-C6-C7: 112.7
C6-C7-C8: 115.6
C7-C8-O9: 109.7
C7-C8-C16: 116.6
O9-C8-C16: 104.1
C8-O9-C10: 118.5

### FC(F)(F)Oc1nnc(CCc2ccccc2)o1

bond: length (Å)
F1-C2: 1.319
C2-F3: 1.319
C2-F4: 1.316
C2-O5: 1.374
O5-C6: 1.341
C6:N7: 1.280
N7:N8: 1.409
N8:C9: 1.286
C9-C10: 1.483
C10-C11: 1.540
C11-C12: 1.504
C12:C13: 1.395
C13:C14: 1.391
C14:C15: 1.390
C15:C16: 1.391
C16:C17: 1.390
C9:O18: 1.371
O18:C6: 1.336
C17:C12: 1.395

angle: value (degrees)
F1-C2-F3: 109.0
F1-C2-F4: 109.1
F1-C2-O5: 111.8
F3-C2-F4: 109.1
F3-C2-O5: 111.8
F4-C2-O5: 105.9
C2-O5-C6: 117.5
O5-C6-N7: 130.7
O5-C6-O18: 113.5
N7-C6-O18: 115.8
C6-N7-N8: 104.1
N7-N8-C9: 106.7
N8-C9-C10: 128.7
N8-C9-O18: 112.4

### c1cnc(Cc2cnc3[nH]cnc3c2)nc1

bond: length (Å)
C1:C2: 1.386
C2:N3: 1.333
N3:C4: 1.337
C4-C5: 1.504
C5-C6: 1.510
C6:C7: 1.406
C7:N8: 1.336
N8:C9: 1.324
C9:N10: 1.375
N10:C11: 1.369
C11:N12: 1.307
N12:C13: 1.386
C13:C14: 1.389
C4:N15: 1.337
N15:C16: 1.334
C16:C1: 1.386
C14:C6: 1.391
C13:C9: 1.404

angle: value (degrees)
C2-C1-C16: 116.4
C1-C2-N3: 122.4
C2-N3-C4: 116.3
N3-C4-C5: 116.8
N3-C4-N15: 126.2
C5-C4-N15: 117.0
C4-C5-C6: 110.0
C5-C6-C7: 119.5
C5-C6-C14: 120.8
C7-C6-C14: 119.7
C6-C7-N8: 125.1
C7-N8-C9: 113.3
N8-C9-N10: 127.5
N8-C9-C13: 127.6

### CN(C)[C@@]1(C#N)C[C@H](S(C)(=O)=O)OCS1

bond: length (Å)
C1-N2: 1.462
N2-C3: 1.465
N2-C4: 1.458
C4-C5: 1.481
C5#N6: 1.157
C4-C7: 1.537
C7-C8: 1.521
C8-S9: 1.800
S9-C10: 1.762
S9=O11: 1.435
S9=O12: 1.430
C8-O13: 1.407
O13-C14: 1.410
C14-S15: 1.806
S15-C4: 1.839

angle: value (degrees)
C1-N2-C3: 109.2
C1-N2-C4: 112.8
C3-N2-C4: 112.8
N2-C4-C5: 111.8
N2-C4-C7: 112.0
N2-C4-S15: 111.3
C5-C4-C7: 108.5
C5-C4-S15: 105.8
C7-C4-S15: 107.1
C4-C5-N6: 175.8
C4-C7-C8: 110.6
C7-C8-S9: 107.7
C7-C8-O13: 113.3
S9-C8-O13: 107.6